Bond lengths and angles, calculated (isolated molecules, atoms numbered as in the SMILES, hydrogens last)

C[C@]1(/C=C\c2ncc(C(=O)OCO)[nH]2)CCC[C@@H](N)C1:

{"bond": "C1-C2", "length_angstrom": 1.534}
{"bond": "C2-C3", "length_angstrom": 1.513}
{"bond": "C3=C4", "length_angstrom": 1.345}
{"bond": "C4-C5", "length_angstrom": 1.453}
{"bond": "C5:N6", "length_angstrom": 1.331}
{"bond": "N6:C7", "length_angstrom": 1.360}
{"bond": "C7:C8", "length_angstrom": 1.376}
{"bond": "C8-C9", "length_angstrom": 1.451}
{"bond": "C9=O10", "length_angstrom": 1.217}
{"bond": "C9-O11", "length_angstrom": 1.337}
{"bond": "O11-C12", "length_angstrom": 1.442}
{"bond": "C12-O13", "length_angstrom": 1.378}
{"bond": "C8:N14", "length_angstrom": 1.370}
{"bond": "C2-C15", "length_angstrom": 1.542}
{"bond": "C15-C16", "length_angstrom": 1.526}
{"bond": "C16-C17", "length_angstrom": 1.524}
{"bond": "C17-C18", "length_angstrom": 1.520}
{"bond": "C18-N19", "length_angstrom": 1.464}
{"bond": "C18-C20", "length_angstrom": 1.524}
{"bond": "C20-C2", "length_angstrom": 1.541}
{"bond": "N14:C5", "length_angstrom": 1.359}

{"angle": "C1-C2-C3", "value_degrees": 106.7}
{"angle": "C1-C2-C15", "value_degrees": 109.7}
{"angle": "C1-C2-C20", "value_degrees": 110.0}
{"angle": "C3-C2-C15", "value_degrees": 110.1}
{"angle": "C3-C2-C20", "value_degrees": 109.9}
{"angle": "C15-C2-C20", "value_degrees": 110.4}
{"angle": "C2-C3-C4", "value_degrees": 132.1}
{"angle": "C3-C4-C5", "value_degrees": 131.7}
{"angle": "C4-C5-N6", "value_degrees": 130.1}
{"angle": "C4-C5-N14", "value_degrees": 119.4}
{"angle": "N6-C5-N14", "value_degrees": 110.5}
{"angle": "C5-N6-C7", "value_degrees": 106.0}
{"angle": "N6-C7-C8", "value_degrees": 110.4}
{"angle": "C7-C8-C9", "value_degrees": 134.5}

CC(C)[C@H]1C[C@H]1c1ccc(Cl)cc1:

{"bond": "C1-C2", "length_angstrom": 1.525}
{"bond": "C2-C3", "length_angstrom": 1.524}
{"bond": "C2-C4", "length_angstrom": 1.508}
{"bond": "C4-C5", "length_angstrom": 1.499}
{"bond": "C5-C6", "length_angstrom": 1.505}
{"bond": "C6-C7", "length_angstrom": 1.487}
{"bond": "C7:C8", "length_angstrom": 1.398}
{"bond": "C8:C9", "length_angstrom": 1.388}
{"bond": "C9:C10", "length_angstrom": 1.389}
{"bond": "C10-Cl11", "length_angstrom": 1.732}
{"bond": "C10:C12", "length_angstrom": 1.386}
{"bond": "C12:C13", "length_angstrom": 1.392}
{"bond": "C6-C4", "length_angstrom": 1.518}
{"bond": "C13:C7", "length_angstrom": 1.394}

{"angle": "C1-C2-C3", "value_degrees": 111.1}
{"angle": "C1-C2-C4", "value_degrees": 110.2}
{"angle": "C3-C2-C4", "value_degrees": 110.6}
{"angle": "C2-C4-C5", "value_degrees": 120.1}
{"angle": "C2-C4-C6", "value_degrees": 121.3}
{"angle": "C5-C4-C6", "value_degrees": 59.8}
{"angle": "C4-C5-C6", "value_degrees": 60.7}
{"angle": "C5-C6-C7", "value_degrees": 123.2}
{"angle": "C5-C6-C4", "value_degrees": 59.5}
{"angle": "C7-C6-C4", "value_degrees": 121.4}
{"angle": "C6-C7-C8", "value_degrees": 118.6}
{"angle": "C6-C7-C13", "value_degrees": 123.4}
{"angle": "C8-C7-C13", "value_degrees": 118.0}
{"angle": "C7-C8-C9", "value_degrees": 121.6}